# Isomers of C7H8O6 (calculated, isolated molecules, 298.15 K, ±1 kJ/mol)

isomer,relative enthalpy (kJ/mol)
COC(=O)[C@@H]1C[C@H](C(=O)O)OC1=O,2.5
COC(=O)[C@@H]1C[C@@H](C(=O)O)OC1=O,0.0